**Geometry and vibrations of CCc1c[nH]c(C(C)C)n1, C8H14N2, computed (isolated molecules, Å, at the energy minimum)**

Harmonic vibrations (cm^-1): 15, 63, 98, 143, 186, 227, 229, 269, 314, 332, 388, 427, 487, 523, 605, 675, 712, 748, 760, 796, 906, 935, 967, 978, 999, 1020, 1075, 1099, 1103, 1126, 1142, 1188, 1224, 1283, 1286, 1339, 1358, 1369, 1400, 1405, 1410, 1419, 1487, 1491, 1492, 1498, 1503, 1507, 1514, 1517, 1576, 1619, 3024, 3036, 3040, 3040, 3041, 3081, 3114, 3116, 3118, 3124, 3129, 3131, 3276, 3678
Zero-point energy: 133.2 kcal/mol
Entropy at 298.15 K (vibrations below 60 cm^-1 counted as 60): 427.5 J/(mol K)
Rotational constants (GHz): 2.375, 0.797, 0.710

24
CCc1c[nH]c(C(C)C)n1
C 1.91 -1.41 -2.40
C 0.44 -1.74 -2.22
C -0.08 -1.31 -0.89
C -0.59 -2.07 0.12
N -0.91 -1.18 1.13
C -0.58 0.06 0.69
C -0.74 1.29 1.52
C 0.63 1.80 1.98
C -1.49 2.37 0.74
N -0.08 0.02 -0.52
H 2.26 -1.68 -3.40
H 2.52 -1.94 -1.67
H 2.07 -0.34 -2.26
H -0.14 -1.25 -3.00
H 0.27 -2.82 -2.34
H -0.76 -3.13 0.21
H -1.31 -1.41 2.02
H -1.33 1.02 2.41
H 0.52 2.69 2.60
H 1.16 1.05 2.55
H 1.23 2.06 1.11
H -2.48 2.03 0.46
H -1.58 3.28 1.34
H -0.94 2.60 -0.17